Conformers, computed (isolated molecules, atoms numbered as in the SMILES, hydrogens last, from a machine-learned potential, ±0.004 eV)

**COc1ccc(/C(C[SiH3])=N/O)cc1**

| conformer | shape | relative energy (eV) |
| --- | --- | --- |
| 1 | C1-O2-C3-C4 179°; C5-C6-C7-C8 165°; C6-C7-C8-Si9 94°; C7-N10-O11-H24 -180° | 0.000 |
| 2 | C1-O2-C3-C4 0°; C5-C6-C7-C8 163°; C6-C7-C8-Si9 94°; C7-N10-O11-H24 180° | 0.007 |
| 3 | C1-O2-C3-C4 -1°; C5-C6-C7-C8 -22°; C6-C7-C8-Si9 -86°; C7-N10-O11-H24 178° | 0.019 |
| 4 | C1-O2-C3-C4 0°; C5-C6-C7-C8 -147°; C6-C7-C8-Si9 89°; C7-N10-O11-H24 -179° | 0.025 |

**COc1ccc(/C(C[SiH3])=N\O)cc1**

| conformer | shape | relative energy (eV) |
| --- | --- | --- |
| 1 | C1-O2-C3-C4 180°; C5-C6-C7-C8 45°; C6-C7-C8-Si9 68°; C7-N10-O11-H24 176° | 0.000 |
| 2 | C1-O2-C3-C4 0°; C5-C6-C7-C8 47°; C6-C7-C8-Si9 69°; C7-N10-O11-H24 176° | 0.001 |
| 3 | C1-O2-C3-C4 -3°; C5-C6-C7-C8 -50°; C6-C7-C8-Si9 -71°; C7-N10-O11-H24 -177° | 0.003 |
| 4 | C1-O2-C3-C4 0°; C5-C6-C7-C8 144°; C6-C7-C8-Si9 99°; C7-N10-O11-H24 -176° | 0.036 |

**C1CC[C@@H]2C[C@@H]3SCC[C@@H]3O[C@@H]2CSC1**

| conformer | shape | relative energy (eV) |
| --- | --- | --- |
| 1 | differs in other angles | 0.000 |
| 2 | differs in other angles | 0.035 |
| 3 | differs in other angles | 0.035 |
| 4 | differs in other angles | 0.105 |

**NCc1nccc2cncc(SCc3cc[nH]n3)c12**

| conformer | shape | relative energy (eV) |
| --- | --- | --- |
| 1 | H20-N1-C2-C3 63°; N1-C2-C3-N4 87°; C10-C11-S12-C13 -65°; C11-S12-C13-C14 -54°; S12-C13-C14-C15 95° | 0.000 |
| 2 | H20-N1-C2-C3 61°; N1-C2-C3-N4 16°; C10-C11-S12-C13 85°; C11-S12-C13-C14 53°; S12-C13-C14-C15 -94° | 0.023 |
| 3 | H20-N1-C2-C3 53°; N1-C2-C3-N4 -12°; C10-C11-S12-C13 -84°; C11-S12-C13-C14 -61°; S12-C13-C14-C15 90° | 0.025 |
| 4 | H20-N1-C2-C3 61°; N1-C2-C3-N4 9°; C10-C11-S12-C13 83°; C11-S12-C13-C14 64°; S12-C13-C14-C15 -88° | 0.027 |
| 5 | H20-N1-C2-C3 72°; N1-C2-C3-N4 109°; C10-C11-S12-C13 87°; C11-S12-C13-C14 69°; S12-C13-C14-C15 88° | 0.029 |

**CS[C@@H]1[C@@H]([C@@H](C(=O)O)c2nnns2)CN[C@@](Cl)(C(F)(F)F)N1C#N**

| conformer | shape | relative energy (eV) |
| --- | --- | --- |
| 1 | C1-S2-C3-C4 -152°; C3-C4-C5-C6 -52°; C4-C5-C6-O7 97°; C5-C6-O8-H31 175°; C4-C5-C9-N10 85° | 0.000 |
| 2 | C1-S2-C3-C4 -88°; C3-C4-C5-C6 -171°; C4-C5-C6-O7 2°; C5-C6-O8-H31 -179°; C4-C5-C9-N10 -55° | 0.031 |
| 3 | C1-S2-C3-C4 -154°; C3-C4-C5-C6 -174°; C4-C5-C6-O7 75°; C5-C6-O8-H31 179°; C4-C5-C9-N10 92° | 0.044 |
| 4 | C1-S2-C3-C4 -89°; C3-C4-C5-C6 174°; C4-C5-C6-O7 72°; C5-C6-O8-H31 179°; C4-C5-C9-N10 91° | 0.076 |
| 5 | C1-S2-C3-C4 -159°; C3-C4-C5-C6 75°; C4-C5-C6-O7 91°; C5-C6-O8-H31 176°; C4-C5-C9-N10 -6° | 0.083 |

**CS[C@@H]1[C@@H]([C@H](C(=O)O)c2nnns2)CN[C@@](Cl)(C(F)(F)F)N1C#N**

| conformer | shape | relative energy (eV) |
| --- | --- | --- |
| 1 | C1-S2-C3-C4 -144°; C3-C4-C5-C6 -169°; C4-C5-C6-O7 -110°; C5-C6-O8-H31 -179°; C4-C5-C9-N10 -72° | 0.000 |
| 2 | C1-S2-C3-C4 -90°; C3-C4-C5-C6 -71°; C4-C5-C6-O7 -1°; C5-C6-O8-H31 179°; C4-C5-C9-N10 55° | 0.070 |
| 3 | C1-S2-C3-C4 -84°; C3-C4-C5-C6 61°; C4-C5-C6-O7 85°; C5-C6-O8-H31 176°; C4-C5-C9-N10 -63°; hydrogen bond N15-H···O7 2.15 Å | 0.087 |
| 4 | C1-S2-C3-C4 65°; C3-C4-C5-C6 -80°; C4-C5-C6-O7 -47°; C5-C6-O8-H31 177°; C4-C5-C9-N10 -99° | 0.092 |